# Conformers of O=S(=O)(Nc1ccc(S)cn1)c1cnccn1 (calculated, gas phase, atoms numbered as in the SMILES, hydrogens last, ±0.1 kcal/mol)

conformer,shape,ΔE (kcal/mol)
1,O1-S2-N4-C5 -172°; S2-N4-C5-C6 -48°; C7-C8-S9-H21 19°; O1-S2-C12-C13 -121°,0.00
2,O1-S2-N4-C5 50°; S2-N4-C5-C6 -43°; C7-C8-S9-H21 180°; O1-S2-C12-C13 129°,0.42
3,O1-S2-N4-C5 177°; S2-N4-C5-C6 50°; C7-C8-S9-H21 178°; O1-S2-C12-C13 5°,0.43
4,O1-S2-N4-C5 48°; S2-N4-C5-C6 -45°; C7-C8-S9-H21 -47°; O1-S2-C12-C13 126°,0.57
5,O1-S2-N4-C5 -50°; S2-N4-C5-C6 49°; C7-C8-S9-H21 -45°; O1-S2-C12-C13 -130°,0.60